**Calculated bond dissociation enthalpy by substituent (gas phase, 298.15 K, machine-learned potential, ±2 kJ/mol)**

substituent      molecule                                  product                                         bond dissociation enthalpy (kJ/mol)
amino            Nc1nc2ccc([N+](=O)[O-])cc2[nH]1           NC1=Nc2ccc([N+](=O)[O-])cc2[N]1 + [H]           375
methylthio       CSc1nc2ccc([N+](=O)[O-])cc2[nH]1          CSC1=Nc2ccc([N+](=O)[O-])cc2[N]1 + [H]          400
carbamoyl        NC(=O)c1nc2ccc([N+](=O)[O-])cc2[nH]1      NC(=O)C1=Nc2ccc([N+](=O)[O-])cc2[N]1 + [H]      458
methylsulfonyl   CS(=O)(=O)c1nc2ccc([N+](=O)[O-])cc2[nH]1  CS(=O)(=O)C1=Nc2ccc([N+](=O)[O-])cc2[N]1 + [H]  443
mercapto         O=[N+]([O-])c1ccc2nc(S)[nH]c2c1           O=[N+]([O-])c1ccc2c(c1)[N]C(S)=N2 + [H]         404
ethyl            CCc1nc2ccc([N+](=O)[O-])cc2[nH]1          CCC1=Nc2ccc([N+](=O)[O-])cc2[N]1 + [H]          424
hydroxymethyl    O=[N+]([O-])c1ccc2nc(CO)[nH]c2c1          O=[N+]([O-])c1ccc2c(c1)[N]C(CO)=N2 + [H]        426
H                O=[N+]([O-])c1ccc2nc[nH]c2c1              O=[N+]([O-])c1ccc2c(c1)[N]C=N2 + [H]            431
acetoxy          CC(=O)Oc1nc2ccc([N+](=O)[O-])cc2[nH]1     CC(=O)OC1=Nc2ccc([N+](=O)[O-])cc2[N]1 + [H]     430
isopropyl        CC(C)c1nc2ccc([N+](=O)[O-])cc2[nH]1       CC(C)C1=Nc2ccc([N+](=O)[O-])cc2[N]1 + [H]       424
acetamido        CC(=O)Nc1nc2ccc([N+](=O)[O-])cc2[nH]1     CC(=O)NC1=Nc2ccc([N+](=O)[O-])cc2[N]1 + [H]     415
trifluoromethyl  O=[N+]([O-])c1ccc2nc(C(F)(F)F)[nH]c2c1    O=[N+]([O-])c1ccc2c(c1)[N]C(C(F)(F)F)=N2 + [H]  437
acetyl           CC(=O)c1nc2ccc([N+](=O)[O-])cc2[nH]1      CC(=O)C1=Nc2ccc([N+](=O)[O-])cc2[N]1 + [H]      455
carboxy          O=C(O)c1nc2ccc([N+](=O)[O-])cc2[nH]1      O=C(O)C1=Nc2ccc([N+](=O)[O-])cc2[N]1 + [H]      455
fluoro           O=[N+]([O-])c1ccc2nc(F)[nH]c2c1           O=[N+]([O-])c1ccc2c(c1)[N]C(F)=N2 + [H]         415
methoxy          COc1nc2ccc([N+](=O)[O-])cc2[nH]1          COC1=Nc2ccc([N+](=O)[O-])cc2[N]1 + [H]          407
aminomethyl      NCc1nc2ccc([N+](=O)[O-])cc2[nH]1          NCC1=Nc2ccc([N+](=O)[O-])cc2[N]1 + [H]          433
bromo            O=[N+]([O-])c1ccc2nc(Br)[nH]c2c1          O=[N+]([O-])c1ccc2c(c1)[N]C(Br)=N2 + [H]        424
phenyl           O=[N+]([O-])c1ccc2nc(-c3ccccc3)[nH]c2c1   O=[N+]([O-])c1ccc2c(c1)[N]C(c1ccccc1)=N2 + [H]  411
methoxycarbonyl  COC(=O)c1nc2ccc([N+](=O)[O-])cc2[nH]1     COC(=O)C1=Nc2ccc([N+](=O)[O-])cc2[N]1 + [H]     451